Enthalpies of homolysis (computed, isolated molecules, 298.15 K, ±0.02 eV):

C=CC=NC(F)(F)F

bond: radicals formed; enthalpy of homolysis (eV)
C-C: vinyl radical, [CH]=C + [CH]=NC(F)(F)F; 4.678
C-N: C=CC=[N] + F[C](F)F; 3.822
C-F: C=CC=N[C](F)F + fluorine atom, [F]; 4.680
C-H: [CH]=CC=NC(F)(F)F + hydrogen atom, [H]; 4.856
C-H: C=[C]C=NC(F)(F)F + hydrogen atom, [H]; 4.633
C-H: C=C[C]=NC(F)(F)F + hydrogen atom, [H]; 4.320

OC1CCC(Cl)CC1

C-O: hydroxyl radical, [OH] + ClC1CC[CH]CC1; 4.162
C-Cl: OC1CC[CH]CC1 + chlorine atom, [Cl]; 3.738
O-H: [O]C1CCC(Cl)CC1 + hydrogen atom, [H]; 4.591
C-H: O[C]1CCC(Cl)CC1 + hydrogen atom, [H]; 4.095
C-H: OC1[CH]CC(Cl)CC1 + hydrogen atom, [H]; 4.345
C-H: OC1C[CH]C(Cl)CC1 + hydrogen atom, [H]; 4.266
C-H: OC1CC[C](Cl)CC1 + hydrogen atom, [H]; 4.201

CNc1ncccc1F

C-N: methyl radical, [CH3] + [NH]c1ncccc1F; 3.387
C-N: C[NH] + Fc1[c]nccc1; 4.456
C-F: CNc1[c]cccn1 + fluorine atom, [F]; 5.427
C-H: [CH2]Nc1ncccc1F + hydrogen atom, [H]; 3.987
N-H: C[N]c1ncccc1F + hydrogen atom, [H]; 4.076
C-H: CNc1n[c]ccc1F + hydrogen atom, [H]; 4.704
C-H: CNc1nc[c]cc1F + hydrogen atom, [H]; 4.963
C-H: CNc1ncc[c]c1F + hydrogen atom, [H]; 4.971

C=CC(C)O

C-C: vinyl radical, [CH]=C + C[CH]O; 4.209
C-C: C=C[CH]O + methyl radical, [CH3]; 3.115
C-O: C=C[CH]C + hydroxyl radical, [OH]; 3.508
C-H: [CH]=CC(C)O + hydrogen atom, [H]; 4.817
C-H: C=[C]C(C)O + hydrogen atom, [H]; 4.738
C-H: C=C[C](C)O + hydrogen atom, [H]; 3.402
C-H: [CH2]C(O)C=C + hydrogen atom, [H]; 4.463
O-H: C=CC(C)[O] + hydrogen atom, [H]; 4.630

C#Cc1cnncn1

C-C: [C]#C + [c]1cnncn1; 5.659
C-H: [C]#Cc1cnncn1 + hydrogen atom, [H]; 5.817
C-H: C#Cc1[c]nncn1 + hydrogen atom, [H]; 4.752
C-H: C#Cc1cnn[c]n1 + hydrogen atom, [H]; 4.783

CCNC(=O)COC

C-C: methyl radical, [CH3] + [CH2]NC(=O)COC; 3.614
C-N: ethyl radical, [CH2]C + COCC([NH])=O; 4.300
C-N: CC[NH] + COC[C]=O; 4.295
C-C: CCN[C]=O + [CH2]OC; 3.698
C-O: [CH2]C(=O)NCC + methoxy radical, C[O]; 3.602
C-O: CCNC(=O)C[O] + methyl radical, [CH3]; 3.618
C-H: [CH2]CNC(=O)COC + hydrogen atom, [H]; 4.431
C-H: C[CH]NC(=O)COC + hydrogen atom, [H]; 4.019
N-H: CC[N]C(=O)COC + hydrogen atom, [H]; 4.794
C-H: CCNC(=O)[CH]OC + hydrogen atom, [H]; 3.883
C-H: [CH2]OCC(=O)NCC + hydrogen atom, [H]; 4.206